**Calculated bond dissociation enthalpies (isolated molecules, 298.15 K, some bonds left out, machine-learned potential, ±1.6 kJ/mol)**

**OC1C=N1**

| bond | radicals formed | bond dissociation enthalpy (kJ/mol) |
| --- | --- | --- |
| C-H | OC1[C]=N1 + hydrogen atom, [H] | 394.3 |
| C-O | hydroxyl radical, [OH] + [CH]1C=N1 | 431.5 |
| C-H | O[C]1C=N1 + hydrogen atom, [H] | 432.7 |

**SC1C=N1**

| bond | radicals formed | bond dissociation enthalpy (kJ/mol) |
| --- | --- | --- |
| C-S | sulfanyl radical, [SH] + [CH]1C=N1 | 329.2 |
| S-H | [S]C1C=N1 + hydrogen atom, [H] | 347.0 |
| C-H | SC1[C]=N1 + hydrogen atom, [H] | 401.4 |
| C-H | S[C]1C=N1 + hydrogen atom, [H] | 414.1 |